# Heats of reaction, calculated (isolated molecules, 298.15 K, machine-learned potential, ±4 kJ/mol)

| reaction | heat of reaction (kJ/mol) | ΔG (kJ/mol) |
| --- | --- | --- |
| CC(C)(C)CCc1cccc(C#N)c1 + chlorine, ClCl → CC(C)(C)CCc1cccc(C#N)c1Cl + hydrogen chloride, Cl | -117 | -113 |
| CC(C)(C)CCc1cccc(C#N)c1 + chlorine, ClCl → CC(C)(C)C(Cl)Cc1cccc(C#N)c1 + hydrogen chloride, Cl | -128 | -123 |
| CC(C)(C)CCc1cccc(C#N)c1 + water, O → CC(C)(C)CCc1cccc(C(N)=O)c1 | -72 | -24 |
| CC(C)(C)CCc1cccc(C#N)c1 + chlorine, ClCl → CC(C)(CCl)CCc1cccc(C#N)c1 + hydrogen chloride, Cl | -123 | -119 |
| CC(=O)Nc1cnc(Cc2ccccc2)cn1 + chlorine, ClCl → CC(=O)Nc1cnc(Cc2cccc(Cl)c2)cn1 + hydrogen chloride, Cl | -124 | -120 |
| CC(=O)Nc1cnc(Cc2ccccc2)cn1 + nitric acid, O[N+](=O)[O-] → CC(=O)Nc1cnc(Cc2ccccc2)c([N+](=O)[O-])n1 + water, O | -110 | -102 |
| CC(=O)Nc1cnc(Cc2ccccc2)cn1 + chlorine, ClCl → O=C(CCl)Nc1cnc(Cc2ccccc2)cn1 + hydrogen chloride, Cl | -109 | -104 |
| CC(=O)C1CCCC1=O + methanol, CO → COC(C)(O)C1CCCC1=O | -48 | 9 |
| CC(=O)C1CCCC1=O + hydrogen, [H][H] → CC(O)C1CCCC1=O | -66 | -27 |
| CC(=O)C1CCCC1=O + methylamine, CN → CN=C(C)C1CCCC1=O + water, O | 0 | 3 |
| CC(=O)C1CCCC1=O + methanol, CO → COC1(O)CCCC1C(C)=O | -36 | 17 |